# Enthalpies of homolysis (calculated, gas phase, 298.15 K, ±0.5 kcal/mol)

## C=CPCc1ccccc1

| bond | radicals formed | enthalpy of homolysis (kcal/mol) |
| --- | --- | --- |
| C-H | C=CPCc1cc[c]cc1 + hydrogen atom, [H] | 113.0 |
| C-H | C=CPCc1[c]cccc1 + hydrogen atom, [H] | 112.6 |
| C-H | C=CPCc1c[c]ccc1 + hydrogen atom, [H] | 112.5 |
| C-H | [CH]=CPCc1ccccc1 + hydrogen atom, [H] | 109.4 |
| C-H | C=[C]PCc1ccccc1 + hydrogen atom, [H] | 102.7 |
| C-C | [CH2]PC=C + phenyl radical, [c]1ccccc1 | 99.5 |
| C-H | C=CP[CH]c1ccccc1 + hydrogen atom, [H] | 87.5 |
| C-P | vinyl radical, [CH]=C + [PH]Cc1ccccc1 | 83.4 |
| P-H | C=C[P]Cc1ccccc1 + hydrogen atom, [H] | 76.9 |
| C-P | C=C[PH] + benzyl radical, [CH2]c1ccccc1 | 56.4 |

## COC1CC(C(C)=O)CCC1=O

| bond | radicals formed | enthalpy of homolysis (kcal/mol) |
| --- | --- | --- |
| C-H | COC1[CH]C(C(C)=O)CCC1=O + hydrogen atom, [H] | 100.2 |
| C-H | COC1CC(C(C)=O)[CH]CC1=O + hydrogen atom, [H] | 99.1 |
| C-H | [CH2]OC1CC(C(C)=O)CCC1=O + hydrogen atom, [H] | 96.7 |
| C-H | [CH2]C(=O)C1CCC(=O)C(OC)C1 + hydrogen atom, [H] | 96.0 |
| C-H | COC1CC(C(C)=O)C[CH]C1=O + hydrogen atom, [H] | 91.7 |
| C-H | COC1C[C](C(C)=O)CCC1=O + hydrogen atom, [H] | 90.0 |
| C-C | COC1CC([C]=O)CCC1=O + methyl radical, [CH3] | 84.4 |
| C-H | CO[C]1CC(C(C)=O)CCC1=O + hydrogen atom, [H] | 82.7 |
| C-C | COC1C[CH]CCC1=O + acetyl radical, C[C]=O | 82.4 |
| C-O | methyl radical, [CH3] + CC(=O)C1CCC(=O)C([O])C1 | 81.4 |
| C-O | methoxy radical, C[O] + CC(=O)C1C[CH]C(=O)CC1 | 78.7 |

## CC(=O)Nc1ccc(F)nn1

| bond | radicals formed | enthalpy of homolysis (kcal/mol) |
| --- | --- | --- |
| C-F | CC(=O)Nc1cc[c]nn1 + fluorine atom, [F] | 125.7 |
| C-H | CC(=O)Nc1c[c]c(F)nn1 + hydrogen atom, [H] | 113.7 |
| C-H | CC(=O)Nc1[c]cc(F)nn1 + hydrogen atom, [H] | 113.4 |
| C-N | CC([NH])=O + Fc1cc[c]nn1 | 112.6 |
| N-H | CC(=O)[N]c1ccc(F)nn1 + hydrogen atom, [H] | 106.4 |
| C-H | [CH2]C(=O)Nc1ccc(F)nn1 + hydrogen atom, [H] | 98.1 |
| C-C | methyl radical, [CH3] + O=[C]Nc1ccc(F)nn1 | 89.8 |
| C-N | acetyl radical, C[C]=O + [NH]c1ccc(F)nn1 | 88.3 |

## Cc1cc2cccc(C(C)(C)C)c2[nH]1

| bond | radicals formed | enthalpy of homolysis (kcal/mol) |
| --- | --- | --- |
| C-H | Cc1[c]c2cccc(C(C)(C)C)c2[nH]1 + hydrogen atom, [H] | 119.8 |
| C-H | Cc1cc2[c]ccc(C(C)(C)C)c2[nH]1 + hydrogen atom, [H] | 113.2 |
| C-H | Cc1cc2c[c]cc(C(C)(C)C)c2[nH]1 + hydrogen atom, [H] | 112.8 |
| C-C | methyl radical, [CH3] + CC(C)(C)c1cccc2c[c][nH]c12 | 111.2 |
| C-H | Cc1cc2cc[c]c(C(C)(C)C)c2[nH]1 + hydrogen atom, [H] | 111.2 |
| C-H | [CH2]C(C)(C)c1cccc2cc(C)[nH]c12 + hydrogen atom, [H] | 100.1 |
| C-C | Cc1cc2ccc[c]c2[nH]1 + tert-butyl radical, C[C](C)C | 98.2 |
| N-H | CC1=Cc2cccc(C(C)(C)C)c2[N]1 + hydrogen atom, [H] | 89.2 |
| C-H | [CH2]c1cc2cccc(C(C)(C)C)c2[nH]1 + hydrogen atom, [H] | 86.9 |
| C-C | C[C](C)c1cccc2cc(C)[nH]c12 + methyl radical, [CH3] | 75.6 |

## CCNS(=O)(=O)c1cccc(S)c1

| bond | radicals formed | enthalpy of homolysis (kcal/mol) |
| --- | --- | --- |
| C-H | CCNS(=O)(=O)c1[c]ccc(S)c1 + hydrogen atom, [H] | 114.9 |
| C-H | CCNS(=O)(=O)c1[c]c(S)ccc1 + hydrogen atom, [H] | 114.4 |
| C-H | CCNS(=O)(=O)c1cc[c]c(S)c1 + hydrogen atom, [H] | 113.7 |
| C-H | CCNS(=O)(=O)c1c[c]cc(S)c1 + hydrogen atom, [H] | 113.2 |
| N-H | CC[N]S(=O)(=O)c1cccc(S)c1 + hydrogen atom, [H] | 102.9 |
| C-H | [CH2]CNS(=O)(=O)c1cccc(S)c1 + hydrogen atom, [H] | 102.2 |
| C-H | C[CH]NS(=O)(=O)c1cccc(S)c1 + hydrogen atom, [H] | 94.5 |
| C-N | ethyl radical, [CH2]C + [NH]S(=O)(=O)c1cccc(S)c1 | 92.1 |
| C-S | CCNS(=O)(=O)c1c[c]ccc1 + sulfanyl radical, [SH] | 87.9 |
| C-C | methyl radical, [CH3] + [CH2]NS(=O)(=O)c1cccc(S)c1 | 85.8 |
| C-S | CCN[S](=O)=O + Sc1c[c]ccc1 | 84.5 |
| S-H | CCNS(=O)(=O)c1cccc([S])c1 + hydrogen atom, [H] | 81.7 |
| N-S | CC[NH] + O=[S](=O)c1cccc(S)c1 | 74.7 |